# Electron affinities of radicals, calculated (gas phase, 298.15 K, ±3 kJ/mol)

radical,anion,electron affinity (kJ/mol)
[CH2]C(=O)c1cccc2ccc(S(C)(=O)=O)cc12,[CH2-]C(=O)c1cccc2ccc(S(C)(=O)=O)cc12,247.0
[CH2]S(=O)(=O)c1ccc2cccc(C(C)=O)c2c1,[CH2-]S(=O)(=O)c1ccc2cccc(C(C)=O)c2c1,249.7
[O]B(O)c1ccc(Oc2ccccc2)s1,[O-]B(O)c1ccc(Oc2ccccc2)s1,342.7